Conformers, calculated (isolated molecules, atoms numbered as in the SMILES, hydrogens last, machine-learned potential, ±0.4 kJ/mol)

[SiH3]COCc1ccncc1

conformer	shape	relative energy (kJ/mol)
1	Si1-C2-O3-C4 178°; C2-O3-C4-C5 -69°; O3-C4-C5-C6 141°	0.0
2	Si1-C2-O3-C4 -178°; C2-O3-C4-C5 -175°; O3-C4-C5-C6 -170°	1.3
3	Si1-C2-O3-C4 -180°; C2-O3-C4-C5 180°; O3-C4-C5-C6 90°	4.6
4	Si1-C2-O3-C4 -87°; C2-O3-C4-C5 -72°; O3-C4-C5-C6 144°	6.8
5	Si1-C2-O3-C4 -76°; C2-O3-C4-C5 -175°; O3-C4-C5-C6 -174°	8.5

c1cc(COCC2CC2)ccn1

conformer	shape	relative energy (kJ/mol)
1	C2-C3-C4-O5 145°; C3-C4-O5-C6 -73°; C4-O5-C6-C7 175°; O5-C6-C7-C8 -153°	0.0
2	C2-C3-C4-O5 176°; C3-C4-O5-C6 177°; C4-O5-C6-C7 178°; O5-C6-C7-C8 149°	1.2
3	C2-C3-C4-O5 -139°; C3-C4-O5-C6 73°; C4-O5-C6-C7 -176°; O5-C6-C7-C8 -148°	1.6
4	C2-C3-C4-O5 -32°; C3-C4-O5-C6 -90°; C4-O5-C6-C7 68°; O5-C6-C7-C8 -161°	2.9
5	C2-C3-C4-O5 -37°; C3-C4-O5-C6 -72°; C4-O5-C6-C7 176°; O5-C6-C7-C8 -35°	3.2

c1cc(COC[C@@H]2CO2)ccn1

conformer	shape	relative energy (kJ/mol)
1	C2-C3-C4-O5 -52°; C3-C4-O5-C6 -65°; C4-O5-C6-C7 -67°; O5-C6-C7-C8 155°	0.0
2	C2-C3-C4-O5 19°; C3-C4-O5-C6 -170°; C4-O5-C6-C7 -67°; O5-C6-C7-C8 154°	2.6
3	C2-C3-C4-O5 -146°; C3-C4-O5-C6 72°; C4-O5-C6-C7 90°; O5-C6-C7-C8 21°	3.7
4	C2-C3-C4-O5 -45°; C3-C4-O5-C6 -72°; C4-O5-C6-C7 176°; O5-C6-C7-C8 -99°	5.5
5	C2-C3-C4-O5 97°; C3-C4-O5-C6 -165°; C4-O5-C6-C7 91°; O5-C6-C7-C8 22°	7.0